# Enthalpies of isomers, calculated (isolated molecules, 298.15 K)

## C15H24N3O4PS (±1.4 kJ/mol)

| isomer | enthalpy above the lowest of these (kJ/mol) |
| --- | --- |
| Cc1c(C(N)=O)cc(C(N)=O)c([P@](C)[C@H](N(C)C)S(C)(=O)=O)c1C | 2 |
| Cc1c(C(N)=O)cc(C(N)=O)c([P@](C)[C@@H](N(C)C)S(C)(=O)=O)c1C | 0 |

## C3H6N4 (±1.4 kJ/mol)

| isomer | enthalpy above the lowest of these (kJ/mol) |
| --- | --- |
| NCc1nc[nH]n1 | 0 |
| Nc1cc(N)[nH]n1 | 7 |
| Cc1nnn(C)n1 | 71 |

## C11H18O3 (±1 kJ/mol)

| isomer | enthalpy above the lowest of these (kJ/mol) |
| --- | --- |
| C=C[C@H](OC/C=C\CC(=O)O)C(C)C | 4 |
| C=C[C@H](OC/C=C/CC(=O)O)C(C)C | 0 |

## C7H14OS (±0.8 kJ/mol)

| isomer | enthalpy above the lowest of these (kJ/mol) |
| --- | --- |
| CO[C@H]1CC[C@H](SC)C1 | 0 |
| CO[C@H]1CC[C@@H](SC)C1 | 2 |

## C15H28N4OS (±4 kJ/mol)

| isomer | enthalpy above the lowest of these (kJ/mol) |
| --- | --- |
| CN[C@]1(NC(C)=O)C[C@H](C[C@@H]2CCCS2)[C@H]2NCNC[C@@H]21 | 0 |
| CN[C@H]1CC[C@H](C=O)CC[C@]1(CNN)/N=C/[C@H]1CCCS1 | 231 |
| CS[C@H]1C[C@H]2CCN[C@H]2[C@H]([C@@H](/C=N/O)NC2CCCC2)N1 | 227 |

## C17H30O3S (±1.3 kJ/mol)

| isomer | enthalpy above the lowest of these (kJ/mol) |
| --- | --- |
| C[C@H]1CCCC[C@@H](OCOC[C@H]2CS[C@@H]3C[C@]3(CO)C2)C1 | 0 |
| C[C@H]1CCCC[C@@H](OCOC[C@H]2CS[C@H]3C[C@@]3(CO)C2)C1 | 1 |

## C12H13Br (±1 kJ/mol)

| isomer | enthalpy above the lowest of these (kJ/mol) |
| --- | --- |
| BrC/C=C\c1cccc(C2CC2)c1 | 2 |
| BrC/C=C/c1cccc(C2CC2)c1 | 0 |

## C13H13F3O (±3 kJ/mol)

| isomer | enthalpy above the lowest of these (kJ/mol) |
| --- | --- |
| OCC1=CCC[C@H]1c1ccc(C(F)(F)F)cc1 | 40 |
| Cc1ccc(/C(=C/OC(F)(F)F)C2CC2)cc1 | 119 |
| Cc1ccc(/C=C/[C@H]2C[C@@H]2OC(F)(F)F)cc1 | 117 |
| OC/C=C(/c1ccc(C(F)(F)F)cc1)C1CC1 | 140 |
| FC(F)(F)O[C@H]1CCC=C1Cc1ccccc1 | 19 |
| O=C[C@H]1CC[C@@H](c2ccc(C(F)(F)F)cc2)C1 | 0 |
| FC(F)(F)c1ccc([C@H]2CC[C@@H]2[C@H]2CO2)cc1 | 167 |
| Cc1ccc([C@H]2C[C@H]2/C=C\OC(F)(F)F)cc1 | 121 |